Enthalpies of isomers (computed, isolated molecules, 298.15 K)

**C9H9NO2 (±0.2 kcal/mol)**

isomer: enthalpy above the lowest of these (kcal/mol)
O=C[C@@H]1C[N@@]1Oc1ccccc1: 0.0
O=C[C@@H]1C[N@]1Oc1ccccc1: 0.9

**C5H10N2O2S (±0.2 kcal/mol)**

CN(C)/C=N/OC(=O)CS: 0.0
CN(C)/C=N\OC(=O)CS: 3.0

**C5H11BN2O4 (±0.5 kcal/mol)**

CN(CC(N)=O)C(=O)CB(O)O: 0.0
CC(=O)NCOC(=N)CB(O)O: 11.3
CO/C(CB(O)O)=N/CC(N)=O: 19.7
CC(=O)NCC(=N)OCB(O)O: 21.0
CN(C)CC(=O)O/N=C\B(O)O: 71.0

**C7H4F3NO2 (±0.6 kcal/mol)**

O=C(O)c1cccc(C(F)(F)F)n1: 0.0
O=C(O)c1cnccc1C(F)(F)F: 7.5
C=C/C=C(\OC(F)(F)F)C(=O)C#N: 56.7
O=NOc1ccc(C(F)(F)F)cc1: 71.4
O=[N+]([O-])c1ccc(C(F)(F)F)cc1: 72.3
O=[N+]([O-])c1cccc(C(F)(F)F)c1: 72.4